# Computed conformers (gas phase, atoms numbered as in the SMILES, hydrogens last, from a machine-learned potential, ±0.1 kcal/mol)

## O=CC[C@@H](CC(=O)O)Cc1ccccc1

conformer  shape                                                                                       relative energy (kcal/mol)
1          O1-C2-C3-C4 3°; C2-C3-C4-C5 -63°; C3-C4-C5-C6 -162°; C4-C5-C6-O7 12°; C5-C6-O8-H22 -179°    0.00
2          O1-C2-C3-C4 122°; C2-C3-C4-C5 172°; C3-C4-C5-C6 -170°; C4-C5-C6-O7 17°; C5-C6-O8-H22 -177°  0.57
3          O1-C2-C3-C4 118°; C2-C3-C4-C5 169°; C3-C4-C5-C6 -69°; C4-C5-C6-O7 -11°; C5-C6-O8-H22 178°   0.61
4          O1-C2-C3-C4 3°; C2-C3-C4-C5 69°; C3-C4-C5-C6 -178°; C4-C5-C6-O7 -122°; C5-C6-O8-H22 180°    0.64
5          O1-C2-C3-C4 -2°; C2-C3-C4-C5 -64°; C3-C4-C5-C6 -63°; C4-C5-C6-O7 86°; C5-C6-O8-H22 178°     0.69

## O=C1N[C@@H](O)[C@H]1[C@@H]1CO1

conformer  shape                                                               relative energy (kcal/mol)
1          N3-C4-O5-H12 58°; C4-C6-C7-C8 124°; hydrogen bond O5-H···O9 2.08 Å  0.00
2          N3-C4-O5-H12 110°; C4-C6-C7-C8 44°; hydrogen bond O5-H···O9 1.81 Å  4.46
3          N3-C4-O5-H12 -91°; C4-C6-C7-C8 139°                                 5.59
4          N3-C4-O5-H12 48°; C4-C6-C7-C8 -85°                                  5.79
5          N3-C4-O5-H12 -90°; C4-C6-C7-C8 -94°                                 6.78

## O=C1N[C@@H](O)[C@H]1[C@H]1CO1

conformer  shape                                                               relative energy (kcal/mol)
1          N3-C4-O5-H12 66°; C4-C6-C7-C8 -44°; hydrogen bond O5-H···O9 1.93 Å  0.00
2          N3-C4-O5-H12 166°; C4-C6-C7-C8 -138°                                3.10
3          N3-C4-O5-H12 178°; C4-C6-C7-C8 -150°                                3.13
4          N3-C4-O5-H12 -97°; C4-C6-C7-C8 -168°                                4.09